Calculated bond lengths and angles (isolated molecules, atoms numbered as in the SMILES, hydrogens last)

CC(C)(C)c1coc(O)n1:

bond: length (Å)
C1-C2: 1.530
C2-C3: 1.525
C2-C4: 1.530
C2-C5: 1.497
C5:C6: 1.348
C6:O7: 1.387
O7:C8: 1.332
C8-O9: 1.328
C8:N10: 1.287
N10:C5: 1.405

angle: value (degrees)
C1-C2-C3: 109.9
C1-C2-C4: 109.3
C1-C2-C5: 108.9
C3-C2-C4: 109.8
C3-C2-C5: 109.9
C4-C2-C5: 109.0
C2-C5-C6: 130.2
C2-C5-N10: 121.2
C6-C5-N10: 108.6
C5-C6-O7: 108.3
C6-O7-C8: 103.1
O7-C8-O9: 114.8
O7-C8-N10: 116.8
O9-C8-N10: 128.4

COC(=O)[C@](O)(C[C@H]1NCC[C@H]2[C@H](SC3CCC3)[C@H]21)NN:

bond: length (Å)
C1-O2: 1.435
O2-C3: 1.332
C3=O4: 1.208
C3-C5: 1.540
C5-O6: 1.414
C5-C7: 1.531
C7-C8: 1.534
C8-N9: 1.470
N9-C10: 1.465
C10-C11: 1.515
C11-C12: 1.516
C12-C13: 1.508
C13-S14: 1.773
S14-C15: 1.797
C15-C16: 1.544
C16-C17: 1.546
C17-C18: 1.547
C13-C19: 1.508
C5-N20: 1.440
N20-N21: 1.425
C19-C8: 1.517
C19-C12: 1.507
C18-C15: 1.544

angle: value (degrees)
C1-O2-C3: 114.3
O2-C3-O4: 123.4
O2-C3-C5: 113.3
O4-C3-C5: 123.1
C3-C5-O6: 108.9
C3-C5-C7: 109.4
C3-C5-N20: 110.0
O6-C5-C7: 111.1
O6-C5-N20: 109.6
C7-C5-N20: 107.8
C5-C7-C8: 117.5
C7-C8-N9: 111.5
C7-C8-C19: 109.0
N9-C8-C19: 111.4

OB(O)N1CCC[C@H]2SC[C@H](CCCn3cnnn3)C[C@@H]21:

bond: length (Å)
O1-B2: 1.381
B2-O3: 1.376
B2-N4: 1.422
N4-C5: 1.457
C5-C6: 1.522
C6-C7: 1.524
C7-C8: 1.529
C8-S9: 1.810
S9-C10: 1.802
C10-C11: 1.523
C11-C12: 1.529
C12-C13: 1.523
C13-C14: 1.521
C14-N15: 1.454
N15:C16: 1.338
C16:N17: 1.314
N17:N18: 1.357
N18:N19: 1.292
C11-C20: 1.526
C20-C21: 1.522
C21-N4: 1.468
C21-C8: 1.534
N19:N15: 1.343

angle: value (degrees)
O1-B2-O3: 114.5
O1-B2-N4: 123.4
O3-B2-N4: 122.1
B2-N4-C5: 120.5
B2-N4-C21: 128.0
C5-N4-C21: 109.9
N4-C5-C6: 110.6
C5-C6-C7: 109.3
C6-C7-C8: 112.0
C7-C8-S9: 106.2
C7-C8-C21: 111.5
S9-C8-C21: 111.8
C8-S9-C10: 99.6
S9-C10-C11: 112.7

OB(O)N1CCC[C@H]2SC[C@@H](CCCn3cnnn3)C[C@H]21:

bond: length (Å)
O1-B2: 1.383
B2-O3: 1.377
B2-N4: 1.413
N4-C5: 1.457
C5-C6: 1.520
C6-C7: 1.526
C7-C8: 1.523
C8-S9: 1.816
S9-C10: 1.808
C10-C11: 1.523
C11-C12: 1.531
C12-C13: 1.527
C13-C14: 1.529
C14-N15: 1.454
N15:C16: 1.340
C16:N17: 1.314
N17:N18: 1.358
N18:N19: 1.292
C11-C20: 1.522
C20-C21: 1.529
C21-N4: 1.459
C21-C8: 1.532
N19:N15: 1.343

angle: value (degrees)
O1-B2-O3: 123.6
O1-B2-N4: 117.8
O3-B2-N4: 118.6
B2-N4-C5: 121.6
B2-N4-C21: 119.3
C5-N4-C21: 116.1
N4-C5-C6: 111.5
C5-C6-C7: 110.7
C6-C7-C8: 109.1
C7-C8-S9: 114.0
C7-C8-C21: 112.2
S9-C8-C21: 111.6
C8-S9-C10: 100.8
S9-C10-C11: 112.0